## Bond lengths and angles, computed (isolated molecules, atoms numbered as in the SMILES, hydrogens last)

### CS[C@@H]1CCC[C@@]2(/N=C/c3cccc(CO)c3)CCC[C@@H]12

bond: length (Å)
C1-S2: 1.801
S2-C3: 1.818
C3-C4: 1.524
C4-C5: 1.523
C5-C6: 1.522
C6-C7: 1.528
C7-N8: 1.466
N8=C9: 1.270
C9-C10: 1.472
C10:C11: 1.399
C11:C12: 1.384
C12:C13: 1.396
C13:C14: 1.390
C14-C15: 1.506
C15-O16: 1.419
C14:C17: 1.395
C7-C18: 1.535
C18-C19: 1.543
C19-C20: 1.545
C20-C21: 1.530
C21-C3: 1.533
C21-C7: 1.551
C17:C10: 1.392

angle: value (degrees)
C1-S2-C3: 102.2
S2-C3-C4: 112.4
S2-C3-C21: 112.8
C4-C3-C21: 112.2
C3-C4-C5: 110.6
C4-C5-C6: 110.5
C5-C6-C7: 113.4
C6-C7-N8: 105.8
C6-C7-C18: 113.8
C6-C7-C21: 113.8
N8-C7-C18: 115.6
N8-C7-C21: 105.4
C18-C7-C21: 102.3
C7-N8-C9: 121.6

### CS[C@@H]1CCC[C@@]2(/N=C/c3cccc(CO)c3)CCC[C@H]12

bond: length (Å)
C1-S2: 1.805
S2-C3: 1.827
C3-C4: 1.534
C4-C5: 1.527
C5-C6: 1.530
C6-C7: 1.524
C7-N8: 1.471
N8=C9: 1.270
C9-C10: 1.469
C10:C11: 1.392
C11:C12: 1.394
C12:C13: 1.386
C13:C14: 1.400
C14-C15: 1.505
C15-O16: 1.421
C14:C17: 1.386
C7-C18: 1.530
C18-C19: 1.546
C19-C20: 1.550
C20-C21: 1.526
C21-C3: 1.525
C21-C7: 1.534
C17:C10: 1.400

angle: value (degrees)
C1-S2-C3: 97.3
S2-C3-C4: 112.0
S2-C3-C21: 114.4
C4-C3-C21: 108.4
C3-C4-C5: 112.6
C4-C5-C6: 111.8
C5-C6-C7: 110.1
C6-C7-N8: 110.8
C6-C7-C18: 117.2
C6-C7-C21: 110.0
N8-C7-C18: 110.3
N8-C7-C21: 107.0
C18-C7-C21: 100.7
C7-N8-C9: 118.5

### CS[C@@H]1CCC[C@@]2(/N=C\c3cccc(CO)c3)CCC[C@H]12

bond: length (Å)
C1-S2: 1.804
S2-C3: 1.820
C3-C4: 1.538
C4-C5: 1.526
C5-C6: 1.537
C6-C7: 1.548
C7-N8: 1.465
N8=C9: 1.274
C9-C10: 1.486
C10:C11: 1.401
C11:C12: 1.387
C12:C13: 1.390
C13:C14: 1.392
C14-C15: 1.509
C15-O16: 1.417
C14:C17: 1.392
C7-C18: 1.557
C18-C19: 1.547
C19-C20: 1.530
C20-C21: 1.519
C21-C3: 1.534
C21-C7: 1.540
C17:C10: 1.399

angle: value (degrees)
C1-S2-C3: 98.1
S2-C3-C4: 111.9
S2-C3-C21: 114.1
C4-C3-C21: 110.1
C3-C4-C5: 110.7
C4-C5-C6: 111.0
C5-C6-C7: 112.2
C6-C7-N8: 111.1
C6-C7-C18: 117.5
C6-C7-C21: 108.7
N8-C7-C18: 110.8
N8-C7-C21: 105.4
C18-C7-C21: 102.3
C7-N8-C9: 126.2

### CS[C@@H]1CCC[C@]2(/N=C/c3cccc(CO)c3)CCC[C@H]12

bond: length (Å)
C1-S2: 1.800
S2-C3: 1.815
C3-C4: 1.526
C4-C5: 1.525
C5-C6: 1.523
C6-C7: 1.536
C7-N8: 1.457
N8=C9: 1.271
C9-C10: 1.471
C10:C11: 1.392
C11:C12: 1.393
C12:C13: 1.387
C13:C14: 1.400
C14-C15: 1.506
C15-O16: 1.419
C14:C17: 1.387
C7-C18: 1.532
C18-C19: 1.537
C19-C20: 1.548
C20-C21: 1.533
C21-C3: 1.526
C21-C7: 1.545
C17:C10: 1.399

angle: value (degrees)
C1-S2-C3: 100.3
S2-C3-C4: 107.7
S2-C3-C21: 113.3
C4-C3-C21: 112.5
C3-C4-C5: 110.5
C4-C5-C6: 110.5
C5-C6-C7: 112.5
C6-C7-N8: 107.4
C6-C7-C18: 110.5
C6-C7-C21: 110.6
N8-C7-C18: 117.6
N8-C7-C21: 108.7
C18-C7-C21: 101.9
C7-N8-C9: 119.5

### CCC[C@@H](O)[C@@H](O)OC(C)=O

bond: length (Å)
C1-C2: 1.524
C2-C3: 1.528
C3-C4: 1.520
C4-O5: 1.415
C4-C6: 1.537
C6-O7: 1.373
C6-O8: 1.461
O8-C9: 1.334
C9-C10: 1.498
C9=O11: 1.211

angle: value (degrees)
C1-C2-C3: 113.6
C2-C3-C4: 114.6
C3-C4-O5: 112.5
C3-C4-C6: 113.9
O5-C4-C6: 110.8
C4-C6-O7: 111.2
C4-C6-O8: 114.9
O7-C6-O8: 110.7
C6-O8-C9: 120.4
O8-C9-C10: 111.1
O8-C9-O11: 124.9
C10-C9-O11: 124.0

### CCC[C@@H](O)[C@H](O)OC(C)=O

bond: length (Å)
C1-C2: 1.521
C2-C3: 1.522
C3-C4: 1.513
C4-O5: 1.415
C4-C6: 1.516
C6-O7: 1.389
C6-O8: 1.437
O8-C9: 1.345
C9-C10: 1.496
C9=O11: 1.208

angle: value (degrees)
C1-C2-C3: 111.9
C2-C3-C4: 112.6
C3-C4-O5: 108.2
C3-C4-C6: 112.5
O5-C4-C6: 108.4
C4-C6-O7: 107.8
C4-C6-O8: 107.1
O7-C6-O8: 111.1
C6-O8-C9: 114.4
O8-C9-C10: 111.6
O8-C9-O11: 123.0
C10-C9-O11: 125.4